Conformers (calculated, gas phase, atoms numbered as in the SMILES, hydrogens last, machine-learned potential, ±0.4 kJ/mol):

**Cc1ccc(C[C@H](O)[C@H](O)C(C)C)cc1**

| conformer | shape | ΔE (kJ/mol) |
| --- | --- | --- |
| 1 | C4-C5-C6-C7 96°; C5-C6-C7-O8 -62°; C6-C7-O8-H24 48°; C6-C7-C9-O10 -64°; C7-C9-O10-H26 -73° | 0.0 |
| 2 | C4-C5-C6-C7 -86°; C5-C6-C7-O8 -64°; C6-C7-O8-H24 65°; C6-C7-C9-O10 175°; C7-C9-O10-H26 -41°; hydrogen bond O10-H···O8 2.12 Å | 0.3 |
| 3 | C4-C5-C6-C7 -115°; C5-C6-C7-O8 -160°; C6-C7-O8-H24 47°; C6-C7-C9-O10 58°; C7-C9-O10-H26 50°; hydrogen bond O10-H···O8 2.21 Å | 1.9 |
| 4 | C4-C5-C6-C7 -111°; C5-C6-C7-O8 -173°; C6-C7-O8-H24 -165°; C6-C7-C9-O10 173°; C7-C9-O10-H26 79°; hydrogen bond O8-H···O10 2.19 Å | 4.3 |
| 5 | C4-C5-C6-C7 -117°; C5-C6-C7-O8 -169°; C6-C7-O8-H24 -79°; C6-C7-C9-O10 59°; C7-C9-O10-H26 -80°; hydrogen bond O8-H···O10 2.30 Å | 6.5 |

**Cc1ccc(C[C@H](O)[C@@H](O)C(C)C)cc1**

| conformer | shape | ΔE (kJ/mol) |
| --- | --- | --- |
| 1 | C4-C5-C6-C7 -82°; C5-C6-C7-O8 -59°; C6-C7-O8-H24 60°; C6-C7-C9-O10 179°; C7-C9-O10-H26 -45°; hydrogen bond O10-H···O8 2.16 Å | 0.0 |
| 2 | C4-C5-C6-C7 -78°; C5-C6-C7-O8 69°; C6-C7-O8-H24 -101°; C6-C7-C9-O10 88°; C7-C9-O10-H26 -74°; hydrogen bond O8-H···O10 2.02 Å | 3.7 |
| 3 | C4-C5-C6-C7 -78°; C5-C6-C7-O8 -55°; C6-C7-O8-H24 41°; C6-C7-C9-O10 74°; C7-C9-O10-H26 40°; hydrogen bond O10-H···O8 2.09 Å | 5.1 |
| 4 | C4-C5-C6-C7 116°; C5-C6-C7-O8 72°; C6-C7-O8-H24 -169°; C6-C7-C9-O10 178°; C7-C9-O10-H26 -161°; hydrogen bond O8-H···O10 2.15 Å | 5.6 |
| 5 | C4-C5-C6-C7 -60°; C5-C6-C7-O8 71°; C6-C7-O8-H24 76°; C6-C7-C9-O10 -180°; C7-C9-O10-H26 -48°; hydrogen bond O10-H···O8 2.18 Å | 9.9 |

**CN(C)[C@H]1C[C@H]2NCCC[C@]2(S(=O)(=O)c2cnsc2Br)[C@@H]1C=O**

| conformer | shape | ΔE (kJ/mol) |
| --- | --- | --- |
| 1 | C1-N2-C4-C5 -63°; C10-C11-S12-O13 -164°; C11-S12-C15-C16 94°; C11-C21-C22-O23 -98°; C5 on C6 equatorial; S12 on C11 axial; C21 on C11 equatorial; hydrogen bond N7-H···O14 2.24 Å | 0.0 |
| 2 | C1-N2-C4-C5 55°; C10-C11-S12-O13 -76°; C11-S12-C15-C16 -89°; C11-C21-C22-O23 -115°; C5 on C6 equatorial; S12 on C11 axial; C21 on C11 equatorial | 0.4 |
| 3 | C1-N2-C4-C5 169°; C10-C11-S12-O13 -53°; C11-S12-C15-C16 -97°; C11-C21-C22-O23 -98°; C5 on C6 equatorial; S12 on C11 axial; C21 on C11 equatorial | 3.0 |
| 4 | C1-N2-C4-C5 74°; C10-C11-S12-O13 -64°; C11-S12-C15-C16 91°; C11-C21-C22-O23 31°; C5 on C6 equatorial; S12 on C11 axial; C21 on C11 equatorial | 11.1 |

**CN(C)[C@H]1C[C@H]2NCCC[C@@]2(S(=O)(=O)c2cnsc2Br)[C@@H]1C=O**

| conformer | shape | ΔE (kJ/mol) |
| --- | --- | --- |
| 1 | C1-N2-C4-C5 67°; C10-C11-S12-O13 44°; C11-S12-C15-C16 -91°; C11-C21-C22-O23 102°; C5 on C6 equatorial; S12 on C11 equatorial; C21 on C11 axial | 0.0 |
| 2 | C1-N2-C4-C5 67°; C10-C11-S12-O13 45°; C11-S12-C15-C16 -91°; C11-C21-C22-O23 -136°; C5 on C6 equatorial; S12 on C11 equatorial; C21 on C11 axial | 4.5 |
| 3 | C1-N2-C4-C5 176°; C10-C11-S12-O13 -173°; C11-S12-C15-C16 -89°; C11-C21-C22-O23 -124°; C5 on C6 axial; S12 on C11 axial; C21 on C11 equatorial | 11.0 |
| 4 | C1-N2-C4-C5 68°; C10-C11-S12-O13 -53°; C11-S12-C15-C16 89°; C11-C21-C22-O23 -139°; C5 on C6 equatorial; S12 on C11 equatorial; C21 on C11 axial | 12.5 |

**C#C/C=C/N[C@H](C=C)CC**

| conformer | shape | ΔE (kJ/mol) |
| --- | --- | --- |
| 1 | C3-C4-N5-C6 -3°; C4-N5-C6-C7 -75°; N5-C6-C7-C8 -4°; N5-C6-C9-C10 -65° | 0.0 |
| 2 | C3-C4-N5-C6 -10°; C4-N5-C6-C7 -68°; N5-C6-C7-C8 123°; N5-C6-C9-C10 -174° | 0.9 |
| 3 | C3-C4-N5-C6 -11°; C4-N5-C6-C7 -156°; N5-C6-C7-C8 124°; N5-C6-C9-C10 -165° | 1.4 |
| 4 | C3-C4-N5-C6 156°; C4-N5-C6-C7 -76°; N5-C6-C7-C8 0°; N5-C6-C9-C10 -64° | 2.1 |
| 5 | C3-C4-N5-C6 12°; C4-N5-C6-C7 -163°; N5-C6-C7-C8 12°; N5-C6-C9-C10 62° | 2.2 |

**C=C(C)C[C@H](O)[C@H](O)N(C)C**

| conformer | shape | ΔE (kJ/mol) |
| --- | --- | --- |
| 1 | C1-C2-C4-C5 113°; C2-C4-C5-O6 77°; C4-C5-O6-H20 -161°; C4-C5-C7-O8 -59°; C5-C7-O8-H22 83°; hydrogen bond O6-H···N9 2.20 Å | 0.0 |
| 2 | C1-C2-C4-C5 99°; C2-C4-C5-O6 -62°; C4-C5-O6-H20 48°; C4-C5-C7-O8 172°; C5-C7-O8-H22 -39°; hydrogen bond O8-H···O6 2.11 Å | 3.9 |
| 3 | C1-C2-C4-C5 125°; C2-C4-C5-O6 -58°; C4-C5-O6-H20 -150°; C4-C5-C7-O8 -66°; C5-C7-O8-H22 -48°; hydrogen bond O6-H···N9 2.08 Å | 5.4 |
| 4 | C1-C2-C4-C5 -77°; C2-C4-C5-O6 72°; C4-C5-O6-H20 -150°; C4-C5-C7-O8 -64°; C5-C7-O8-H22 -47°; hydrogen bond O6-H···N9 2.08 Å | 7.5 |
| 5 | C1-C2-C4-C5 -15°; C2-C4-C5-O6 -65°; C4-C5-O6-H20 56°; C4-C5-C7-O8 172°; C5-C7-O8-H22 -38°; hydrogen bond O8-H···O6 2.10 Å | 7.7 |